**Computed electron affinities of radicals (gas phase, 298.15 K, from a machine-learned potential, ±3 kJ/mol)**

radical: anion, electron affinity (kJ/mol)
COC(=O)c1ccc2c([O])c[nH]c2c1: COC(=O)c1ccc2c([O-])c[nH]c2c1, 179
[CH2]C(=O)Oc1c[nH]c2cc(C(=O)OC)ccc12: [CH2-]C(=O)Oc1c[nH]c2cc(C(=O)OC)ccc12, 214
COC(=O)c1ccc2c(c1)[N]C=C2OC(C)=O: COC(=O)c1ccc2c(OC(C)=O)c[n-]c2c1, 279
COC(=O)c1ccc2c(c1)[N]C=C2SC: COC(=O)c1ccc2c(SC)c[n-]c2c1, 267
COC1=C[N]c2cc(Br)ccc21: COc1c[n-]c2cc(Br)ccc12, 227